## Calculated proton affinities of OCc1cc(Cc2ccccc2)[nH]n1 (isolated molecules, 298.15 K, ±0.6 kcal/mol)

ion formed	atom	proton affinity (kcal/mol)
OCc1cc(Cc2ccccc2)[nH][nH+]1	N	228.2